Enthalpies of isomers of C16H19FN3O2PS (computed, isolated molecules, 298.15 K, machine-learned potential, ±0.3 kcal/mol)

isomer: relative enthalpy (kcal/mol)
C[P@@](C[N+](=O)[O-])c1ccc2ncncc2c1C[C@@]1(F)CCC[C@H]1S: 0.0
C[P@@](C[N+](=O)[O-])c1ccc2ncncc2c1C[C@]1(F)CCC[C@H]1S: 1.3
C[P@@](C[N+](=O)[O-])c1ccc2ncncc2c1C[C@@]1(F)CCC[C@@H]1S: 1.0
C[P@@](C[N+](=O)[O-])c1ccc2ncncc2c1C[C@]1(F)CCC[C@@H]1S: 2.0